## Bond lengths and angles (calculated, gas phase, atoms numbered as in the SMILES, hydrogens last)

### CP(C)[C@H]1CN[C@H]2[C@H]([C@@H]1Br)[C@H](Br)CC[C@@H]2C(=O)O

bond: length (Å)
C1-P2: 1.842
P2-C3: 1.839
P2-C4: 1.874
C4-C5: 1.528
C5-N6: 1.457
N6-C7: 1.456
C7-C8: 1.535
C8-C9: 1.524
C9-Br10: 1.967
C8-C11: 1.524
C11-Br12: 1.968
C11-C13: 1.517
C13-C14: 1.520
C14-C15: 1.534
C15-C16: 1.508
C16=O17: 1.206
C16-O18: 1.347
C9-C4: 1.525
C15-C7: 1.526

angle: value (degrees)
C1-P2-C3: 96.6
C1-P2-C4: 101.0
C3-P2-C4: 101.2
P2-C4-C5: 111.1
P2-C4-C9: 110.9
C5-C4-C9: 107.1
C4-C5-N6: 110.4
C5-N6-C7: 111.9
N6-C7-C8: 108.6
N6-C7-C15: 109.9
C8-C7-C15: 109.6
C7-C8-C9: 109.9
C7-C8-C11: 111.8
C9-C8-C11: 114.6

### CP(C)[C@H]1CN[C@H]2[C@@H]([C@@H]1Br)[C@H](Br)CC[C@H]2C(=O)O

bond: length (Å)
C1-P2: 1.842
P2-C3: 1.838
P2-C4: 1.871
C4-C5: 1.536
C5-N6: 1.459
N6-C7: 1.457
C7-C8: 1.549
C8-C9: 1.532
C9-Br10: 1.961
C8-C11: 1.530
C11-Br12: 1.958
C11-C13: 1.522
C13-C14: 1.523
C14-C15: 1.531
C15-C16: 1.506
C16=O17: 1.207
C16-O18: 1.346
C9-C4: 1.525
C15-C7: 1.526

angle: value (degrees)
C1-P2-C3: 96.6
C1-P2-C4: 100.3
C3-P2-C4: 100.7
P2-C4-C5: 109.5
P2-C4-C9: 111.9
C5-C4-C9: 105.7
C4-C5-N6: 112.2
C5-N6-C7: 112.5
N6-C7-C8: 107.7
N6-C7-C15: 111.5
C8-C7-C15: 110.6
C7-C8-C9: 103.9
C7-C8-C11: 107.3
C9-C8-C11: 118.6

### CP(C)[C@H]1CN[C@H]2CC[C@H](S(C)(=O)=O)C[C@@H]12

bond: length (Å)
C1-P2: 1.836
P2-C3: 1.838
P2-C4: 1.846
C4-C5: 1.541
C5-N6: 1.476
N6-C7: 1.469
C7-C8: 1.521
C8-C9: 1.524
C9-C10: 1.529
C10-S11: 1.791
S11-C12: 1.770
S11=O13: 1.437
S11=O14: 1.438
C10-C15: 1.531
C15-C16: 1.530
C16-C4: 1.537
C16-C7: 1.530

angle: value (degrees)
C1-P2-C3: 99.3
C1-P2-C4: 98.8
C3-P2-C4: 98.1
P2-C4-C5: 113.1
P2-C4-C16: 116.1
C5-C4-C16: 103.1
C4-C5-N6: 105.4
C5-N6-C7: 108.1
N6-C7-C8: 112.2
N6-C7-C16: 101.9
C8-C7-C16: 114.9
C7-C8-C9: 112.4
C8-C9-C10: 113.3
C9-C10-S11: 114.8

### CP(C)[C@H]1CN[C@H]2CCC[C@]21OC(=O)[C@@H]1CC[C@@H](CO)[C@H]1[N+](=O)[O-]

bond: length (Å)
C1-P2: 1.837
P2-C3: 1.841
P2-C4: 1.855
C4-C5: 1.536
C5-N6: 1.469
N6-C7: 1.465
C7-C8: 1.533
C8-C9: 1.525
C9-C10: 1.527
C10-C11: 1.528
C11-O12: 1.454
O12-C13: 1.336
C13=O14: 1.207
C13-C15: 1.518
C15-C16: 1.539
C16-C17: 1.542
C17-C18: 1.529
C18-C19: 1.517
C19-O20: 1.416
C18-C21: 1.535
C21-N22: 1.503
N22=O23: 1.226
N22-O24: 1.219
C11-C4: 1.535
C21-C15: 1.533
C11-C7: 1.566

angle: value (degrees)
C1-P2-C3: 98.4
C1-P2-C4: 98.7
C3-P2-C4: 103.3
P2-C4-C5: 121.5
P2-C4-C11: 115.6
C5-C4-C11: 101.4
C4-C5-N6: 105.4
C5-N6-C7: 104.7
N6-C7-C8: 113.5
N6-C7-C11: 107.2
C8-C7-C11: 105.0
C7-C8-C9: 104.0
C8-C9-C10: 101.7
C9-C10-C11: 104.3

### CP(C)[C@H]1CN[C@@H]2CCC[C@]21OC(=O)[C@H]1CC[C@H](CO)[C@H]1[N+](=O)[O-]

bond: length (Å)
C1-P2: 1.836
P2-C3: 1.838
P2-C4: 1.847
C4-C5: 1.578
C5-N6: 1.476
N6-C7: 1.448
C7-C8: 1.514
C8-C9: 1.559
C9-C10: 1.560
C10-C11: 1.518
C11-O12: 1.469
O12-C13: 1.333
C13=O14: 1.207
C13-C15: 1.518
C15-C16: 1.531
C16-C17: 1.546
C17-C18: 1.541
C18-C19: 1.517
C19-O20: 1.416
C18-C21: 1.520
C21-N22: 1.500
N22=O23: 1.221
N22-O24: 1.222
C11-C4: 1.528
C21-C15: 1.539
C11-C7: 1.524

angle: value (degrees)
C1-P2-C3: 98.6
C1-P2-C4: 99.9
C3-P2-C4: 98.1
P2-C4-C5: 111.4
P2-C4-C11: 113.2
C5-C4-C11: 102.1
C4-C5-N6: 108.7
C5-N6-C7: 101.2
N6-C7-C8: 125.0
N6-C7-C11: 106.1
C8-C7-C11: 104.2
C7-C8-C9: 101.9
C8-C9-C10: 107.3
C9-C10-C11: 102.7

### CP(C)[C@H]1CN[C@@H]2CCC[C@]21OC(=O)[C@H]1CC[C@@H](CO)[C@H]1[N+](=O)[O-]

bond: length (Å)
C1-P2: 1.836
P2-C3: 1.838
P2-C4: 1.848
C4-C5: 1.578
C5-N6: 1.478
N6-C7: 1.446
C7-C8: 1.514
C8-C9: 1.558
C9-C10: 1.560
C10-C11: 1.518
C11-O12: 1.469
O12-C13: 1.339
C13=O14: 1.203
C13-C15: 1.514
C15-C16: 1.543
C16-C17: 1.539
C17-C18: 1.531
C18-C19: 1.517
C19-O20: 1.417
C18-C21: 1.535
C21-N22: 1.501
N22=O23: 1.226
N22-O24: 1.219
C11-C4: 1.527
C21-C15: 1.530
C11-C7: 1.523

angle: value (degrees)
C1-P2-C3: 98.4
C1-P2-C4: 99.8
C3-P2-C4: 98.2
P2-C4-C5: 111.5
P2-C4-C11: 113.1
C5-C4-C11: 102.2
C4-C5-N6: 108.8
C5-N6-C7: 101.8
N6-C7-C8: 124.7
N6-C7-C11: 106.4
C8-C7-C11: 104.2
C7-C8-C9: 101.9
C8-C9-C10: 107.3
C9-C10-C11: 102.7